**Electron affinities of radicals (computed, gas phase, 298.15 K, machine-learned potential, ±0.5 kcal/mol)**

radical,anion,electron affinity (kcal/mol)
NC(=O)[C]1NCCS1,NC(=O)[C-]1NCCS1,24.6
COC(=O)[CH]NCS,COC(=O)[CH-]NCS,31.7
C#Cc1ccc([O])o1,C#Cc1ccc([O-])o1,48.6
COC(=O)CNC[S],COC(=O)CNC[S-],53.1
[C]#Cc1ccc(O)o1,[C-]#Cc1ccc(O)o1,65.6
[CH2]C(=O)c1nnns1,[CH2-]C(=O)c1nnns1,66.8
[NH]C(=O)C1NCCS1,[NH-]C(=O)C1NCCS1,74.6